Bonds broken and formed, computed (gas phase, 298.15 K, bond dissociation enthalpies in kJ/mol, machine-learned potential, ±1.9 kJ/mol)

NCCSC1CC1 + S -> NCS + CSC1CC1: ΔH 15 kJ/mol
  broken: C-C in NCCSC1CC1 317, S-H in S 380
  formed: C-S in NCS 289, C-H in CSC1CC1 393